## Proton affinities (calculated, gas phase, 298.15 K, ±0.6 kcal/mol)

### CC(CC(=O)O)C(N)=O

ion formed: atom; proton affinity (kcal/mol)
CC(CC(=O)O)C(N)=[OH+]: O; 219.4

### O=S(=O)(Nc1ccccn1)c1nnc(C(F)F)s1

O=S(=O)(Nc1cccc[nH+]1)c1nnc(C(F)F)s1: N; 220.8
O=S(=O)(Nc1ccccn1)c1[nH+]nc(C(F)F)s1: N; 216.2
O=S(=O)(Nc1ccccn1)c1n[nH+]c(C(F)F)s1: N; 205.0